Tautomeric equilibria, calculated (gas phase, 298.15 K, from a machine-learned potential, ±0.7 kcal/mol):

tautomer A	tautomer B	ΔH (A to B) (kcal/mol)	ΔG (A to B) (kcal/mol)	B at equilibrium (%)
C=C(O)Nc1cc(C(F)(F)F)c([N+](=O)[O-])o1	CC(=O)Nc1cc(C(F)(F)F)c([N+](=O)[O-])o1	-24.1	-24.6	>99
CC(=O)N=C1CC(C(F)(F)F)=C([N+](=O)[O-])O1	CC(=O)Nc1cc(C(F)(F)F)c([N+](=O)[O-])o1	-16.0	-16.6	>99
CC(O)=Nc1cc(C(F)(F)F)c([N+](=O)[O-])o1	CC(=O)Nc1cc(C(F)(F)F)c([N+](=O)[O-])o1	-7.1	-7.9	>99
C=C(O)N=C1CC(C(F)(F)F)=C([N+](=O)[O-])O1	CC(=O)Nc1cc(C(F)(F)F)c([N+](=O)[O-])o1	-32.4	-33.3	>99